## Tautomeric equilibria, computed (isolated molecules, 298.15 K, machine-learned potential, ±3 kJ/mol)

tautomer A: tautomer B | ΔH (A to B) (kJ/mol) | ΔG (A to B) (kJ/mol)
- CC(C)c1nc(-c2ccccc2)c[nH]1: CC(C)c1ncc(-c2ccccc2)[nH]1 | 5.1 | 5.1
- CC(C)c1nc(-c2ccccc2)c[nH]1: CC(C)=C1NC=C(c2ccccc2)N1 | 114.8 | 111.2